**Computed enthalpies of homolysis (gas phase, 298.15 K, from a machine-learned potential, ±2 kJ/mol)**

CC(=O)NC(C)CCS:

bond: radicals formed, enthalpy of homolysis (kJ/mol)
N-H: CC(=O)[N]C(C)CCS + [H], 440.7
C-H: [CH2]C(CCS)NC(C)=O + [H], 417.3
C-H: CC(=O)NC(C)[CH]CS + [H], 406.1
C-H: [CH2]C(=O)NC(C)CCS + [H], 402.7
C-N: C[C]=O + CC([NH])CCS, 400.6
C-N: CC([NH])=O + C[CH]CCS, 399.9
C-H: C[C](CCS)NC(C)=O + [H], 391.3
C-H: CC(=O)NC(C)C[CH]S + [H], 384.2
C-C: [CH3] + CC(CCS)N[C]=O, 361.5
S-H: CC(=O)NC(C)CC[S] + [H], 360.4
C-C: [CH2]C(C)NC(C)=O + [CH2]S, 349.7
C-C: CC(=O)N[CH]CCS + [CH3], 345.6
C-C: C[CH]NC(C)=O + [CH2]CS, 344.5
C-S: [CH2]CC(C)NC(C)=O + [SH], 311.1

CC(=O)NCCC(C)C:

N-H: CC(=O)[N]CCC(C)C + [H], 447.1
C-H: [CH2]C(C)CCNC(C)=O + [H], 425.3
C-H: CC(=O)NC[CH]C(C)C + [H], 416.4
C-H: [CH2]C(=O)NCCC(C)C + [H], 412.1
C-H: C[C](C)CCNC(C)=O + [H], 406.1
C-N: C[C]=O + CC(C)CC[NH], 404.7
C-N: CC([NH])=O + [CH2]CC(C)C, 402.3
C-H: CC(=O)N[CH]CC(C)C + [H], 389.8
C-C: [CH2]CNC(C)=O + C[CH]C, 370.5
C-C: C[CH]CCNC(C)=O + [CH3], 370.2
C-C: [CH3] + CC(C)CCN[C]=O, 368.8
C-C: [CH2]NC(C)=O + [CH2]C(C)C, 349.5

CC(=O)NCCC(C)F:

C-F: C[CH]CCNC(C)=O + [F], 485.6
N-H: CC(=O)[N]CCC(C)F + [H], 449.0
C-H: [CH2]C(F)CCNC(C)=O + [H], 431.5
C-H: CC(=O)NC[CH]C(C)F + [H], 423.2
C-H: [CH2]C(=O)NCCC(C)F + [H], 413.8
C-H: C[C](F)CCNC(C)=O + [H], 410.9
C-N: CC([NH])=O + [CH2]CC(C)F, 404.4
C-N: C[C]=O + CC(F)CC[NH], 403.1
C-C: [CH2]CNC(C)=O + C[CH]F, 388.2
C-C: CC(=O)NCC[CH]F + [CH3], 387.4
C-H: CC(=O)N[CH]CC(C)F + [H], 386.4
C-C: [CH3] + CC(F)CCN[C]=O, 369.9
C-C: [CH2]NC(C)=O + [CH2]C(C)F, 357.7

CC(=O)NCCC(C)N:

N-H: CC(=O)[N]CCC(C)N + [H], 450.0
C-H: [CH2]C(N)CCNC(C)=O + [H], 427.6
N-H: CC(=O)NCCC(C)[NH] + [H], 423.2
C-H: CC(=O)NC[CH]C(C)N + [H], 420.0
C-N: C[C]=O + CC(N)CC[NH], 413.0
C-H: [CH2]C(=O)NCCC(C)N + [H], 412.1
C-N: CC([NH])=O + [CH2]CC(C)N, 408.5
C-H: CC(=O)N[CH]CC(C)N + [H], 384.9
C-H: C[C](N)CCNC(C)=O + [H], 379.6
C-C: [CH3] + CC(N)CCN[C]=O, 371.7
C-N: C[CH]CCNC(C)=O + [NH2], 369.8
C-C: [CH2]NC(C)=O + [CH2]C(C)N, 360.7
C-C: [CH2]CNC(C)=O + C[CH]N, 358.4
C-C: CC(=O)NCC[CH]N + [CH3], 352.5

CC(=O)NCCC(C)O:

O-H: CC(=O)NCCC(C)[O] + [H], 457.4
N-H: CC(=O)[N]CCC(C)O + [H], 452.7
C-H: [CH2]C(O)CCNC(C)=O + [H], 429.5
C-H: CC(=O)NC[CH]C(C)O + [H], 423.0
C-O: C[CH]CCNC(C)=O + [OH], 418.8
C-N: CC([NH])=O + [CH2]CC(C)O, 416.9
C-N: C[C]=O + CC(O)CC[NH], 412.7
C-H: [CH2]C(=O)NCCC(C)O + [H], 412.4
C-H: CC(=O)N[CH]CC(C)O + [H], 397.4
C-H: C[C](O)CCNC(C)=O + [H], 393.9
C-C: [CH2]CNC(C)=O + C[CH]O, 383.2
C-C: [CH3] + CC(O)CCN[C]=O, 376.8
C-C: [CH2]NC(C)=O + [CH2]C(C)O, 370.2
C-C: CC(=O)NCC[CH]O + [CH3], 365.9

CC(=O)OC(C)CCS:

C-H: [CH2]C(CCS)OC(C)=O + [H], 435.3
C-O: C[C]=O + CC([O])CCS, 422.8
C-H: C[C](CCS)OC(C)=O + [H], 416.9
C-H: CC(=O)OC(C)[CH]CS + [H], 414.5
C-H: [CH2]C(=O)OC(C)CCS + [H], 412.3
C-H: CC(=O)OC(C)C[CH]S + [H], 397.9
C-C: [CH3] + CC(CCS)O[C]=O, 393.5
C-O: CC([O])=O + C[CH]CCS, 382.5
C-C: CC(=O)O[CH]CCS + [CH3], 380.5
C-C: C[CH]OC(C)=O + [CH2]CS, 373.2
S-H: CC(=O)OC(C)CC[S] + [H], 366.8
C-C: [CH2]C(C)OC(C)=O + [CH2]S, 357.6
C-S: [CH2]CC(C)OC(C)=O + [SH], 317.2

CC(=O)OCCC(C)F:

C-F: C[CH]CCOC(C)=O + [F], 483.9
C-H: [CH2]C(F)CCOC(C)=O + [H], 433.3
C-H: CC(=O)OC[CH]C(C)F + [H], 424.8
C-O: C[C]=O + CC(F)CC[O], 417.7
C-H: CC(=O)O[CH]CC(C)F + [H], 412.6
C-H: [CH2]C(=O)OCCC(C)F + [H], 412.0
C-H: C[C](F)CCOC(C)=O + [H], 411.7
C-C: [CH3] + CC(F)CCO[C]=O, 394.3
C-C: CC(=O)OCC[CH]F + [CH3], 389.0
C-C: [CH2]COC(C)=O + C[CH]F, 387.1
C-C: [CH2]OC(C)=O + [CH2]C(C)F, 380.9
C-O: CC([O])=O + [CH2]CC(C)F, 374.2

CC(=O)OCCC(C)N:

C-H: [CH2]C(N)CCOC(C)=O + [H], 428.3
C-H: CC(=O)OC[CH]C(C)N + [H], 426.0
N-H: CC(=O)OCCC(C)[NH] + [H], 425.2
C-O: C[C]=O + CC(N)CC[O], 421.8
C-H: CC(=O)O[CH]CC(C)N + [H], 413.7
C-H: [CH2]C(=O)OCCC(C)N + [H], 412.4
C-C: [CH3] + CC(N)CCO[C]=O, 395.2
C-C: [CH2]OC(C)=O + [CH2]C(C)N, 383.1
C-H: C[C](N)CCOC(C)=O + [H], 381.2
C-O: CC([O])=O + [CH2]CC(C)N, 377.5
C-N: C[CH]CCOC(C)=O + [NH2], 367.3
C-C: [CH2]COC(C)=O + C[CH]N, 356.4
C-C: CC(=O)OCC[CH]N + [CH3], 354.0